Geometry and vibrations (calculated, gas phase, Å, at the energy minimum)

O=C(O)[C@H]1CCC[C@H](N[C@H]2CCc3cnsc32)C1, C13H18N2O2S

36
O=C(O)[C@H]1CCC[C@H](N[C@H]2CCc3cnsc32)C1
H -1.110 -0.694 1.319
H -3.191 4.799 1.340
H -0.017 4.450 -0.079
H 1.771 -3.423 -1.655
C -0.804 3.829 -0.512
H -2.131 -1.968 -0.553
N -3.270 2.944 2.244
C -1.719 3.313 0.563
C -0.228 2.519 -1.090
C 1.776 -1.811 -0.226
H -1.350 0.110 -1.069
H 4.680 -1.223 0.942
C -0.313 1.449 0.022
H -0.720 -3.670 -1.721
N -0.486 0.124 -0.538
C 1.149 -3.056 -0.839
C -1.125 -2.204 -0.196
C -0.265 -2.760 -1.327
H 0.607 1.447 0.612
O 3.810 -0.949 0.626
O 3.688 -3.168 0.366
C -2.768 3.805 1.375
H 0.854 -2.021 1.715
C 3.169 -2.087 0.269
C -0.506 -0.963 0.440
S -2.471 1.501 2.117
H 1.376 -0.385 1.353
H 1.126 -3.846 -0.085
H -1.313 4.425 -1.268
H -0.863 2.182 -1.911
H -0.224 -2.040 -2.146
C -1.441 2.008 0.865
C 0.912 -1.271 0.921
H -1.236 -2.964 0.581
H 1.848 -1.023 -0.979
H 0.784 2.622 -1.476

Harmonic vibrations (cm^-1): 14, 30, 39, 69, 79, 110, 164, 170, 192, 224, 244, 261, 300, 321, 387, 416, 452, 469, 490, 499, 532, 543, 587, 590, 618, 650, 673, 703, 733, 738, 792, 805, 825, 842, 875, 890, 906, 909, 930, 945, 959, 980, 1018, 1028, 1041, 1059, 1081, 1082, 1116, 1136, 1154, 1166, 1169, 1190, 1206, 1227, 1242, 1249, 1255, 1288, 1299, 1300, 1306, 1312, 1337, 1346, 1364, 1365, 1370, 1381, 1386, 1393, 1408, 1429, 1461, 1483, 1488, 1490, 1496, 1506, 1507, 1515, 1560, 1812, 2944, 3027, 3035, 3039, 3042, 3043, 3046, 3051, 3058, 3070, 3088, 3097, 3099, 3100, 3120, 3200, 3494, 3771
Zero-point energy: 797 kJ/mol
Entropy at 298.15 K (vibrations below 60 cm^-1 counted as 60): 537.3 J/(mol K)
Rotational constants (GHz): 0.750, 0.193, 0.181

O=C(O)[C@H]1CCC[C@H](N[C@@H]2CCc3cnsc32)C1, C13H18N2O2S

36
O=C(O)[C@H]1CCC[C@H](N[C@@H]2CCc3cnsc32)C1
C -1.450 2.970 1.803
H 1.875 -3.124 -1.290
C -0.461 -1.695 -0.839
N -2.555 3.794 -1.740
C -1.737 3.216 0.349
C -0.803 2.613 -0.451
C -2.717 3.872 -0.429
H -1.518 3.871 2.412
H -1.504 -1.645 -0.519
C -0.232 -3.959 0.178
N -0.032 0.380 0.350
H 0.207 1.680 2.520
H -0.464 -2.157 -1.827
H -2.147 2.243 2.223
H 2.411 -0.778 0.587
H 2.022 0.640 -1.419
H 0.307 -2.155 1.125
H 2.378 -3.245 0.394
H -0.120 -5.544 1.156
H -0.434 0.243 -1.732
C 2.404 -1.232 -0.406
C 0.212 1.820 0.344
C 1.815 -2.635 -0.312
C 0.120 -0.288 -0.945
C -0.003 2.422 1.753
H 3.439 -1.288 -0.747
C 0.342 -2.570 0.116
S -1.204 2.904 -2.075
O -1.034 -4.431 -0.586
H 1.233 1.985 0.005
C 1.591 -0.360 -1.355
H -0.978 0.222 0.681
H 1.633 -0.779 -2.364
O 0.280 -4.667 1.210
H 0.689 3.252 1.884
H -3.566 4.426 -0.054

Harmonic vibrations (cm^-1): 3, 28, 45, 54, 83, 96, 158, 182, 190, 222, 258, 262, 298, 327, 369, 411, 422, 467, 493, 504, 547, 558, 594, 600, 629, 648, 676, 727, 741, 754, 782, 808, 828, 840, 866, 896, 900, 914, 923, 933, 939, 998, 1018, 1026, 1040, 1056, 1068, 1084, 1112, 1115, 1147, 1165, 1174, 1182, 1198, 1216, 1229, 1250, 1270, 1288, 1294, 1302, 1308, 1322, 1337, 1343, 1363, 1364, 1370, 1383, 1388, 1396, 1408, 1428, 1459, 1481, 1485, 1490, 1493, 1505, 1508, 1516, 1559, 1810, 2966, 3019, 3032, 3041, 3041, 3043, 3062, 3065, 3076, 3090, 3091, 3096, 3098, 3099, 3125, 3201, 3478, 3773
Zero-point energy: 797 kJ/mol
Entropy at 298.15 K (vibrations below 60 cm^-1 counted as 60): 539.0 J/(mol K)
Rotational constants (GHz): 0.763, 0.184, 0.181

O=C(O)[C@H]1CCC[C@@H]2C[C@H]21, C8H12O2

22
O=C(O)[C@H]1CCC[C@@H]2C[C@H]21
H 0.791 -1.318 -0.240
H 0.345 -1.972 2.059
C 0.678 0.785 0.098
H 0.193 0.937 -3.797
C 1.039 -0.600 0.535
H -1.043 1.736 -0.785
C 0.319 -0.909 1.821
H -1.301 0.532 2.061
H 0.739 -0.369 2.671
H 0.552 1.444 0.951
O -0.260 -0.859 -2.504
H 2.788 0.842 0.677
O -0.038 1.323 -2.942
C -1.149 -0.424 1.556
C -0.601 0.742 -0.722
C -1.518 -0.252 0.057
H -1.456 -1.220 -0.442
H 2.543 0.021 -0.930
C -0.310 0.284 -2.125
C 2.110 0.324 0.014
H -2.556 0.072 -0.011
H -1.863 -1.118 2.000

Harmonic vibrations (cm^-1): 48, 109, 138, 213, 287, 343, 361, 401, 432, 515, 539, 611, 651, 742, 774, 784, 838, 874, 877, 899, 907, 976, 999, 1027, 1051, 1084, 1114, 1131, 1152, 1168, 1194, 1214, 1227, 1263, 1291, 1298, 1312, 1329, 1354, 1362, 1391, 1438, 1459, 1488, 1500, 1506, 1512, 1803, 3038, 3047, 3053, 3077, 3082, 3098, 3105, 3124, 3131, 3136, 3222, 3767
Zero-point energy: 502 kJ/mol
Entropy at 298.15 K (vibrations below 60 cm^-1 counted as 60): 388.3 J/(mol K)
Rotational constants (GHz): 2.272, 1.094, 0.914

O=C(O)[C@H]1CCC[C@H]2CCC[C@@H]21, C10H16O2

28
O=C(O)[C@H]1CCC[C@H]2CCC[C@@H]21
H -1.820 0.364 -2.829
H -1.761 -1.380 -1.089
H 1.258 -0.979 -1.062
C 1.164 0.004 1.613
C -1.164 1.366 -1.024
O -0.117 -2.963 1.020
H -0.653 -1.790 -2.394
O 0.997 -3.421 -0.867
C -0.019 1.254 -0.036
C -0.831 -1.083 -1.583
H 0.220 3.155 1.027
H 2.149 -0.033 1.140
H -0.863 -0.389 1.036
C 0.088 -0.153 0.543
H -0.084 0.586 -2.711
H 0.945 -4.299 -0.467
C 0.311 -1.177 -0.552
C -0.979 0.333 -2.135
C 0.906 1.412 2.204
H 0.465 1.346 3.197
H -1.223 2.371 -1.446
C -0.058 2.119 1.218
H -2.107 1.180 -0.501
H -1.075 2.122 1.616
H 0.919 1.458 -0.571
H 1.128 -0.784 2.362
C 0.365 -2.582 -0.016
H 1.837 1.966 2.307

Harmonic vibrations (cm^-1): 36, 68, 96, 138, 167, 207, 295, 313, 354, 367, 424, 469, 524, 583, 602, 629, 658, 749, 769, 834, 859, 874, 890, 919, 930, 942, 978, 988, 1028, 1047, 1080, 1090, 1123, 1133, 1139, 1147, 1171, 1212, 1219, 1240, 1272, 1274, 1282, 1298, 1309, 1323, 1328, 1344, 1349, 1366, 1371, 1381, 1390, 1408, 1437, 1490, 1493, 1494, 1502, 1504, 1522, 1810, 2974, 3009, 3017, 3023, 3027, 3033, 3038, 3044, 3066, 3071, 3081, 3091, 3091, 3106, 3120, 3770
Zero-point energy: 657 kJ/mol
Entropy at 298.15 K (vibrations below 60 cm^-1 counted as 60): 432.4 J/(mol K)
Rotational constants (GHz): 1.345, 0.776, 0.542